Bond dissociation enthalpy by substituent, computed (isolated molecules, 298.15 K, ±0.6 kcal/mol)

| substituent | molecule | product | bond dissociation enthalpy (kcal/mol) |
| --- | --- | --- | --- |
| methyl | CCOCOCc1ccco1 | CCOC[O] + [CH2]c1ccco1 | 68.2 |
| carboxy | O=C(O)COCOCc1ccco1 | [O]COCC(=O)O + [CH2]c1ccco1 | 68.2 |
| 2-oxopropyl | CC(=O)CCOCOCc1ccco1 | CC(=O)CCOC[O] + [CH2]c1ccco1 | 68.3 |
| allyl | C=CCCOCOCc1ccco1 | C=CCCOC[O] + [CH2]c1ccco1 | 68.6 |
| vinyl | C=CCOCOCc1ccco1 | C=CCOC[O] + [CH2]c1ccco1 | 68.7 |
| H | COCOCc1ccco1 | COC[O] + [CH2]c1ccco1 | 68.7 |